Distorted molecules: calculated positions (Å) and forces (eV/Å, ±0.009); atoms in the order of the SMILES, hydrogens last

## CC[C@H]1N[C@@H]1CC(C)=O

Energy above the relaxed shape: 0.844 eV

22
positions, forces
C 1.250 -1.674 1.850 0.932 -0.358 -0.317
C 2.048 -1.211 0.651 -0.222 0.898 -0.559
C 1.383 0.012 0.083 0.318 1.449 -1.780
N 1.722 0.485 -1.390 0.029 -1.447 1.008
C 0.404 -0.082 -1.035 1.060 1.171 1.674
C -0.703 0.885 -1.080 0.602 2.737 -1.788
C -1.856 0.571 -0.254 -2.080 1.399 0.411
C -3.047 1.565 -0.166 -0.255 -1.460 -4.209
O -1.901 -0.433 0.383 -0.036 -2.038 1.177
H 1.289 -0.881 2.556 0.077 0.566 0.938
H 0.211 -1.752 1.574 -0.290 -0.715 0.023
H 1.747 -2.559 2.277 -0.784 0.147 -0.036
H 3.061 -0.926 0.918 0.228 -0.209 0.181
H 2.108 -1.955 -0.137 -0.020 -0.258 -0.052
H 1.330 0.928 0.705 -0.058 -0.853 -0.181
H 2.342 -0.243 -1.794 -0.679 0.453 0.296
H 0.068 -1.044 -1.264 0.108 -1.572 -0.738
H -1.023 1.000 -2.132 -0.171 -0.107 0.230
H -0.365 1.943 -0.863 -0.097 -1.076 0.037
H -2.680 2.489 0.151 0.239 1.527 0.886
H -3.397 1.770 -1.318 0.696 -0.472 2.671
H -3.896 1.140 0.369 0.406 0.221 0.126

## COC(=O)C1=CCC[C@H]1CC#N

Energy above the relaxed shape: 0.921 eV

23
positions, forces
C -0.010 0.095 3.789 1.102 0.160 0.356
O 0.539 0.224 2.458 -1.129 -0.565 -0.454
C -0.385 0.163 1.466 -4.458 1.507 2.693
O -1.654 0.182 1.674 4.165 -0.659 -0.226
C 0.119 0.363 0.168 2.196 -0.480 -2.307
C 1.435 0.360 -0.174 -2.204 0.823 -0.872
C 1.627 0.482 -1.643 -0.225 2.456 -0.109
C 0.238 0.810 -2.183 -1.300 -1.194 -1.370
C -0.745 0.393 -1.079 -1.437 2.340 2.053
C -1.459 -0.915 -1.240 0.021 -1.659 -0.570
C -0.492 -2.012 -1.496 2.832 -2.707 -0.822
N 0.355 -2.841 -1.693 -3.105 2.987 0.723
H -0.673 0.933 4.029 0.071 -0.333 -0.198
H -0.507 -0.870 3.912 -0.029 0.284 -0.079
H 0.902 0.139 4.425 -0.817 -0.070 -0.318
H 2.225 0.350 0.485 1.520 -0.275 1.462
H 2.377 1.229 -1.993 -0.390 -0.517 0.562
H 1.903 -0.435 -2.008 1.008 -2.289 -0.927
H -0.051 0.215 -3.098 0.682 0.469 0.720
H 0.107 1.839 -2.507 0.077 0.184 0.463
H -1.592 1.158 -0.901 1.301 -0.966 -0.422
H -2.128 -0.842 -2.084 -0.193 -0.158 -0.445
H -2.081 -1.262 -0.403 0.313 0.664 0.085